Bond strengths, calculated (isolated molecules, 298.15 K, machine-learned potential, ±0.5 kcal/mol)

C#CCN1CC1NC(C)=O

| bond | radicals formed | bond dissociation enthalpy (kcal/mol) |
| --- | --- | --- |
| C-C | [C]#C + [CH2]N1CC1NC(C)=O | 119.8 |
| C-N | C#C[CH2] + CC(=O)NC1C[N]1 | 69.5 |
| C-N | C#CCN1[CH]C1 + CC([NH])=O | 102.4 |
| C-N | C#CCN1CC1[NH] + C[C]=O (acetyl radical) | 92.0 |
| C-C | C#CCN1CC1N[C]=O + [CH3] (methyl radical) | 88.3 |
| C-H | [C]#CCN1CC1NC(C)=O + [H] (hydrogen atom) | 133.2 |
| C-H | C#C[CH]N1CC1NC(C)=O + [H] (hydrogen atom) | 85.3 |
| C-H | C#CCN1[CH]C1NC(C)=O + [H] (hydrogen atom) | 104.7 |
| C-H | C#CCN1C[C]1NC(C)=O + [H] (hydrogen atom) | 102.6 |
| N-H | C#CCN1CC1[N]C(C)=O + [H] (hydrogen atom) | 104.9 |
| C-H | C#CCN1CC1NC([CH2])=O + [H] (hydrogen atom) | 99.0 |

CC(CF)C[N+](=O)[O-]

| bond | radicals formed | bond dissociation enthalpy (kcal/mol) |
| --- | --- | --- |
| C-C | [CH3] (methyl radical) + O=[N+]([O-])C[CH]CF | 90.3 |
| C-C | C[CH]C[N+](=O)[O-] + [CH2]F | 90.3 |
| C-F | [CH2]C(C)C[N+](=O)[O-] + [F] (fluorine atom) | 112.8 |
| C-C | C[CH]CF + [CH2][N+](=O)[O-] | 89.7 |
| C-H | [CH2]C(CF)C[N+](=O)[O-] + [H] (hydrogen atom) | 102.4 |
| C-H | C[C](CF)C[N+](=O)[O-] + [H] (hydrogen atom) | 97.7 |
| C-H | CC([CH]F)C[N+](=O)[O-] + [H] (hydrogen atom) | 100.0 |
| C-H | CC([CH][N+](=O)[O-])CF + [H] (hydrogen atom) | 97.7 |
| C-N | [CH2]C(C)CF + O=[N+][O-] | 61.9 |

CC(C)(C)c1cnc(CO)cn1

| bond | radicals formed | bond dissociation enthalpy (kcal/mol) |
| --- | --- | --- |
| C-C | [CH3] (methyl radical) + C[C](C)c1cnc(CO)cn1 | 75.8 |
| C-C | C[C](C)C (tert-butyl radical) + OCc1cn[c]cn1 | 97.8 |
| C-C | CC(C)(C)c1cn[c]cn1 + [CH2]O | 97.4 |
| C-O | [CH2]c1cnc(C(C)(C)C)cn1 + [OH] (hydroxyl radical) | 83.5 |
| C-H | [CH2]C(C)(C)c1cnc(CO)cn1 + [H] (hydrogen atom) | 102.4 |
| C-H | CC(C)(C)c1[c]nc(CO)cn1 + [H] (hydrogen atom) | 107.3 |
| C-H | CC(C)(C)c1cnc([CH]O)cn1 + [H] (hydrogen atom) | 79.1 |
| O-H | CC(C)(C)c1cnc(C[O])cn1 + [H] (hydrogen atom) | 106.5 |
| C-H | CC(C)(C)c1cnc(CO)[c]n1 + [H] (hydrogen atom) | 106.2 |

COC(=O)N1CCC(O)C1

| bond | radicals formed | bond dissociation enthalpy (kcal/mol) |
| --- | --- | --- |
| C-O | [CH3] (methyl radical) + [O]C(=O)N1CCC(O)C1 | 86.4 |
| C-O | C[O] (methoxy radical) + O=[C]N1CCC(O)C1 | 99.2 |
| C-N | CO[C]=O + OC1CC[N]C1 | 96.5 |
| C-O | COC(=O)N1C[CH]CC1 + [OH] (hydroxyl radical) | 95.2 |
| C-H | [CH2]OC(=O)N1CCC(O)C1 + [H] (hydrogen atom) | 99.0 |
| C-H | COC(=O)N1[CH]CC(O)C1 + [H] (hydrogen atom) | 92.3 |
| C-H | COC(=O)N1C[CH]C(O)C1 + [H] (hydrogen atom) | 100.6 |
| C-H | COC(=O)N1CC[C](O)C1 + [H] (hydrogen atom) | 96.1 |
| O-H | COC(=O)N1CCC([O])C1 + [H] (hydrogen atom) | 106.0 |
| C-H | COC(=O)N1[CH]C(O)CC1 + [H] (hydrogen atom) | 91.5 |

CCc1cccc(C=O)n1

| bond | radicals formed | bond dissociation enthalpy (kcal/mol) |
| --- | --- | --- |
| C-C | [CH3] (methyl radical) + [CH2]c1cccc(C=O)n1 | 79.3 |
| C-C | [CH2]C (ethyl radical) + O=Cc1ccc[c]n1 | 99.9 |
| C-C | CCc1ccc[c]n1 + [CH]=O (formyl radical) | 93.8 |
| C-H | [CH2]Cc1cccc(C=O)n1 + [H] (hydrogen atom) | 102.0 |
| C-H | C[CH]c1cccc(C=O)n1 + [H] (hydrogen atom) | 87.7 |
| C-H | CCc1[c]ccc(C=O)n1 + [H] (hydrogen atom) | 113.1 |
| C-H | CCc1c[c]cc(C=O)n1 + [H] (hydrogen atom) | 112.1 |
| C-H | CCc1cc[c]c(C=O)n1 + [H] (hydrogen atom) | 115.4 |
| C-H | CCc1cccc([C]=O)n1 + [H] (hydrogen atom) | 93.3 |

COc1cc(N)cc(SC)c1

| bond | radicals formed | bond dissociation enthalpy (kcal/mol) |
| --- | --- | --- |
| C-O | [CH3] (methyl radical) + CSc1cc(N)cc([O])c1 | 64.0 |
| C-O | C[O] (methoxy radical) + CSc1c[c]cc(N)c1 | 101.7 |
| C-N | COc1c[c]cc(SC)c1 + [NH2] (amino radical) | 104.0 |
| C-S | COc1c[c]cc(N)c1 + C[S] | 86.3 |
| C-S | COc1cc(N)cc([S])c1 + [CH3] (methyl radical) | 66.7 |
| C-H | [CH2]Oc1cc(N)cc(SC)c1 + [H] (hydrogen atom) | 97.4 |
| C-H | COc1[c]c(N)cc(SC)c1 + [H] (hydrogen atom) | 114.0 |
| N-H | COc1cc([NH])cc(SC)c1 + [H] (hydrogen atom) | 90.9 |
| C-H | COc1cc(N)[c]c(SC)c1 + [H] (hydrogen atom) | 113.7 |
| C-H | [CH2]Sc1cc(N)cc(OC)c1 + [H] (hydrogen atom) | 93.7 |
| C-H | COc1[c]c(SC)cc(N)c1 + [H] (hydrogen atom) | 113.2 |